**Calculated isomers (isolated molecules, 298.15 K)**

C11H15NO4 (±1.1 kJ/mol):

{"isomer": "Nc1ccc(C[C@@H](O)[C@H](O)CC(=O)O)cc1", "delta_h_relative_to_the_lowest_isomer_listed_kj_per_mol": 3.8}
{"isomer": "Nc1ccc(C[C@@H](O)[C@@H](O)CC(=O)O)cc1", "delta_h_relative_to_the_lowest_isomer_listed_kj_per_mol": 0.0}

C16H25N3O3 (±4 kJ/mol):

{"isomer": "C=CN(C#CCO)[C@@H]1CCC[C@@H](OC(=O)[C@H]2CCCCN2)N1", "delta_h_relative_to_the_lowest_isomer_listed_kj_per_mol": 224.1}
{"isomer": "C#C[C@@H]1C[C@@]2(N)C[C@H](C(N)=O)C[C@H](OCCCC)[C@@]12C(N)=O", "delta_h_relative_to_the_lowest_isomer_listed_kj_per_mol": 106.3}
{"isomer": "CCCO[C@@]1(C#N)CCC[C@@H](CCO)[C@@H]1COc1cnc[nH]1", "delta_h_relative_to_the_lowest_isomer_listed_kj_per_mol": 100.5}
{"isomer": "NC[C@@]12CCC[C@@H]1O[C@@H](NN)[C@@H]2Cc1cc(O)ccc1CO", "delta_h_relative_to_the_lowest_isomer_listed_kj_per_mol": 89.7}
{"isomer": "CO[C@@]1(Cc2cc[nH]n2)CCCC[C@H](C(C)=O)[C@@H]1NC(C)=O", "delta_h_relative_to_the_lowest_isomer_listed_kj_per_mol": 20.0}
{"isomer": "CC(=O)c1c[nH]c(C)c1NC[C@@H]1[C@H]2NC[C@H](O)[C@@H]2CC[C@@H]1O", "delta_h_relative_to_the_lowest_isomer_listed_kj_per_mol": 0.0}

C10H12OSi (±2 kJ/mol):

{"isomer": "[SiH3]c1cccc(/C=C/[C@@H]2CO2)c1", "delta_h_relative_to_the_lowest_isomer_listed_kj_per_mol": 134.1}
{"isomer": "[SiH3]/C=C/c1cccc([C@@H]2CO2)c1", "delta_h_relative_to_the_lowest_isomer_listed_kj_per_mol": 124.8}
{"isomer": "C#C[SiH2]Cc1ccc(OC)cc1", "delta_h_relative_to_the_lowest_isomer_listed_kj_per_mol": 119.4}
{"isomer": "C#C[SiH2]OCCc1ccccc1", "delta_h_relative_to_the_lowest_isomer_listed_kj_per_mol": 0.5}
{"isomer": "CC(=O)c1cccc(/C=C/[SiH3])c1", "delta_h_relative_to_the_lowest_isomer_listed_kj_per_mol": 0.0}

C7H13N3O2 (±0.9 kJ/mol):

{"isomer": "NC(=O)[C@@H]1CCC[C@H](C(N)=O)N1", "delta_h_relative_to_the_lowest_isomer_listed_kj_per_mol": 1.1}
{"isomer": "NC(=O)[C@@H]1CCC[C@@H](C(N)=O)N1", "delta_h_relative_to_the_lowest_isomer_listed_kj_per_mol": 0.0}

C8H8FN5O (±3 kJ/mol):

{"isomer": "O=Cn1nncc1[C@@H](F)Cc1cn[nH]c1", "delta_h_relative_to_the_lowest_isomer_listed_kj_per_mol": 61.5}
{"isomer": "FCc1ccnc(NCc2ncon2)n1", "delta_h_relative_to_the_lowest_isomer_listed_kj_per_mol": 0.0}

C4H7NS2 (±1.4 kJ/mol):

{"isomer": "C#CCSSCN", "delta_h_relative_to_the_lowest_isomer_listed_kj_per_mol": 133.2}
{"isomer": "CS/N=C/C=C\\S", "delta_h_relative_to_the_lowest_isomer_listed_kj_per_mol": 79.1}
{"isomer": "CSCSCC#N", "delta_h_relative_to_the_lowest_isomer_listed_kj_per_mol": 9.0}
{"isomer": "N#CCCSCS", "delta_h_relative_to_the_lowest_isomer_listed_kj_per_mol": 0.0}